**Proton affinities (calculated, gas phase, 298.15 K, ±1.8 kJ/mol)**

CC(C)CNCF:

ion formed: atom, proton affinity (kJ/mol)
- CC(C)C[NH2+]CF: N, 889.6

CC(C)CNCN:

- CC(C)C[NH2+]CN: N, 966.1
- CC(C)CNC[NH3+]: N, 929.8

CC(C)CNCN(C)C:

- CC(C)CNC[NH+](C)C: N, 981.6
- CC(C)C[NH2+]CN(C)C: N, 964.8

CC(C)CNCS:

- CC(C)C[NH2+]CS: N, 927.9

CC(C)CNCS(C)(=O)=O:

- CC(C)C[NH2+]CS(C)(=O)=O: N, 913.4

CC(C)CNCc1ccccc1:

- CC(C)C[NH2+]Cc1ccccc1: N, 967.8

CCCNC:

- CCC[NH2+]C: N, 946.5

CCCNCBr:

- CCC[NH2+]CBr: N, 888.7